# Conformers, calculated (gas phase, atoms numbered as in the SMILES, hydrogens last, from a machine-learned potential, ±0.1 kcal/mol)

## CP(C)CC(=O)/C=C(\O)C(N)=O

conformer: shape | energy above the lowest (kcal/mol)
1: C1-P2-C4-C5 48°; P2-C4-C5-O6 85°; C4-C5-C7-C8 178°; C7-C8-O9-H22 0°; C7-C8-C10-N11 180°; hydrogen bond O9-H···O6 1.64 Å | 0.00
2: C1-P2-C4-C5 44°; P2-C4-C5-O6 84°; C4-C5-C7-C8 178°; C7-C8-O9-H22 0°; C7-C8-C10-N11 -180°; hydrogen bond O9-H···O6 1.64 Å | 0.02
3: C1-P2-C4-C5 -74°; P2-C4-C5-O6 96°; C4-C5-C7-C8 179°; C7-C8-O9-H22 0°; C7-C8-C10-N11 179°; hydrogen bond O9-H···O6 1.65 Å | 0.81
4: C1-P2-C4-C5 75°; P2-C4-C5-O6 87°; C4-C5-C7-C8 177°; C7-C8-O9-H22 0°; C7-C8-C10-N11 180°; hydrogen bond O9-H···O6 1.64 Å | 1.48

## CP(C)CC(=O)/C=C(/O)C1CCC1

1: C1-P2-C4-C5 169°; P2-C4-C5-O6 -106°; C4-C5-C7-C8 176°; C7-C8-O9-H23 -2°; C7-C8-C10-C11 118° | 0.00
2: C1-P2-C4-C5 68°; P2-C4-C5-O6 -106°; C4-C5-C7-C8 173°; C7-C8-O9-H23 -3°; C7-C8-C10-C11 106° | 0.05
3: C1-P2-C4-C5 67°; P2-C4-C5-O6 -104°; C4-C5-C7-C8 -171°; C7-C8-O9-H23 1°; C7-C8-C10-C11 161° | 0.25
4: C1-P2-C4-C5 -171°; P2-C4-C5-O6 101°; C4-C5-C7-C8 176°; C7-C8-O9-H23 177°; C7-C8-C10-C11 78° | 1.07
5: C1-P2-C4-C5 65°; P2-C4-C5-O6 -107°; C4-C5-C7-C8 -172°; C7-C8-O9-H23 1°; C7-C8-C10-C11 174° | 1.62

## CP(C)CC(=O)/C=C(/O)C=O

1: C1-P2-C4-C5 45°; P2-C4-C5-O6 83°; C4-C5-C7-C8 -174°; C7-C8-O9-H21 -180°; C7-C8-C10-O11 -180°; hydrogen bond O9-H···O11 1.98 Å | 0.00
2: C1-P2-C4-C5 -71°; P2-C4-C5-O6 102°; C4-C5-C7-C8 -174°; C7-C8-O9-H21 -180°; C7-C8-C10-O11 -180°; hydrogen bond O9-H···O11 1.98 Å | 0.17
3: C1-P2-C4-C5 -176°; P2-C4-C5-O6 100°; C4-C5-C7-C8 -173°; C7-C8-O9-H21 -180°; C7-C8-C10-O11 -180°; hydrogen bond O9-H···O11 1.98 Å | 0.18
4: C1-P2-C4-C5 177°; P2-C4-C5-O6 89°; C4-C5-C7-C8 169°; C7-C8-O9-H21 180°; C7-C8-C10-O11 179°; hydrogen bond O9-H···O11 1.98 Å | 1.54

## CP(C)CC(=O)/C=C(/O)CC#N

1: C1-P2-C4-C5 69°; P2-C4-C5-O6 -102°; C4-C5-C7-C8 -180°; C7-C8-O9-H22 180°; C7-C8-C10-C11 -179° | 0.00
2: C1-P2-C4-C5 -57°; P2-C4-C5-O6 83°; C4-C5-C7-C8 168°; C7-C8-O9-H22 0°; C7-C8-C10-C11 -72° | 0.22
3: C1-P2-C4-C5 -167°; P2-C4-C5-O6 109°; C4-C5-C7-C8 177°; C7-C8-O9-H22 4°; C7-C8-C10-C11 -114° | 0.56
4: C1-P2-C4-C5 69°; P2-C4-C5-O6 -102°; C4-C5-C7-C8 176°; C7-C8-O9-H22 2°; C7-C8-C10-C11 -118° | 0.60
5: C1-P2-C4-C5 -167°; P2-C4-C5-O6 107°; C4-C5-C7-C8 177°; C7-C8-O9-H22 4°; C7-C8-C10-C11 -90° | 0.60

## CP(C)CC(=O)/C=C(\O)CCO

1: C1-P2-C4-C5 44°; P2-C4-C5-O6 82°; C4-C5-C7-C8 179°; C7-C8-O9-H22 0°; C7-C8-C10-C11 123°; hydrogen bond O9-H···O6 1.61 Å | 0.00
2: C1-P2-C4-C5 66°; P2-C4-C5-O6 -106°; C4-C5-C7-C8 -178°; C7-C8-O9-H22 0°; C7-C8-C10-C11 122°; hydrogen bond O9-H···O6 1.62 Å | 0.43
3: C1-P2-C4-C5 -175°; P2-C4-C5-O6 100°; C4-C5-C7-C8 174°; C7-C8-O9-H22 1°; C7-C8-C10-C11 92°; hydrogen bond O9-H···O6 1.65 Å | 0.59
4: C1-P2-C4-C5 50°; P2-C4-C5-O6 86°; C4-C5-C7-C8 176°; C7-C8-O9-H22 0°; C7-C8-C10-C11 117°; hydrogen bond O9-H···O6 1.63 Å | 0.77
5: C1-P2-C4-C5 76°; P2-C4-C5-O6 84°; C4-C5-C7-C8 178°; C7-C8-O9-H22 0°; C7-C8-C10-C11 122°; hydrogen bond O9-H···O6 1.61 Å | 1.58

## CP(C)CC(=O)/C=C(/O)F

1: C1-P2-C4-C5 -172°; P2-C4-C5-O6 100°; C4-C5-C7-C8 -4°; C7-C8-O9-H20 -177° | 0.00
2: C1-P2-C4-C5 -74°; P2-C4-C5-O6 99°; C4-C5-C7-C8 -4°; C7-C8-O9-H20 -2° | 0.02
3: C1-P2-C4-C5 -57°; P2-C4-C5-O6 82°; C4-C5-C7-C8 1°; C7-C8-O9-H20 -179° | 0.06
4: C1-P2-C4-C5 45°; P2-C4-C5-O6 82°; C4-C5-C7-C8 180°; C7-C8-O9-H20 -179° | 0.46
5: C1-P2-C4-C5 169°; P2-C4-C5-O6 -104°; C4-C5-C7-C8 -180°; C7-C8-O9-H20 180° | 0.56